Calculated proton affinities (gas phase, 298.15 K, ±0.5 kcal/mol)

**Cc1cnc(C(N)=O)o1**

ion formed	atom	proton affinity (kcal/mol)
Cc1c[nH+]c(C(N)=O)o1	N	215.0
Cc1cnc(C(N)=[OH+])o1	O	210.8

**Cc1cnc(F)s1**

ion formed	atom	proton affinity (kcal/mol)
Cc1c[nH+]c(F)s1	N	209.7